Reaction thermochemistry, computed (isolated molecules, 298.15 K, machine-learned potential, ±3 kJ/mol)

| reaction | type | ΔH (kJ/mol) | Gibbs energy of reaction (kJ/mol) |
| --- | --- | --- | --- |
| C#CC1CCN(NC(C)=O)CC1 + [H][H] ⇌ C=CC1CCN(NC(C)=O)CC1 | hydrogenation of the C#C bond to C=C | -169.5 | -133.0 |
| C#CC1CCN(NC(C)=O)CC1 + O ⇌ C#CC1CCN(N)CC1 + CC(=O)O | hydrolysis of the C(=O)-N bond | 16.3 | 10.5 |
| C#CC1CCN(NC(C)=O)CC1 + C ⇌ C#C + CC(=O)NN1CCC(C)CC1 | exchange of groups with methane | 25.5 | 25.4 |
| C#CC1CCN(NC(C)=O)CC1 + ClCl ⇌ C#CC1CCN(NC(=O)CCl)CC1 + Cl | chlorination of a saturated carbon | -107.8 | -102.8 |
| C#CC1CCN(NC(C)=O)CC1 + ClCl ⇌ C#CC1CCN(NC(C)=O)C(Cl)C1 + Cl | chlorination of a saturated carbon | -146.3 | -143.5 |
| C#CC1CCN(OC(C)=O)CC1 + [H][H] ⇌ C=CC1CCN(OC(C)=O)CC1 | hydrogenation of the C#C bond to C=C | -170.4 | -131.9 |
| C#CC1CCN(OC(C)=O)CC1 + C ⇌ C#C + CC(=O)ON1CCC(C)CC1 | exchange of groups with methane | 25.6 | 25.9 |
| C#CC1CCN(OC(C)=O)CC1 + ClCl ⇌ C#CC1(Cl)CCN(OC(C)=O)CC1 + Cl | chlorination of a saturated carbon | -121.2 | -117.4 |
| C#CC1CCN(OC(C)=O)CC1 + C ⇌ C#CC1CCN(OC=O)CC1 + CC | exchange of groups with methane | 35.7 | 34.4 |
| C#CC1CCN(OC(C)=O)CC1 + ClCl ⇌ C#CC1CCN(OC(=O)CCl)CC1 + Cl | chlorination of a saturated carbon | -98.5 | -92.5 |
| C#CC1CCN(S)CC1 + ClCl ⇌ C#CC1CCN(S)C(Cl)C1 + Cl | chlorination of a saturated carbon | -147.0 | -144.6 |
| C#CC1CCN(S)CC1 + ClCl ⇌ C#CC1CCN(S)CC1Cl + Cl | chlorination of a saturated carbon | -123.6 | -121.2 |
| C#CC1CCN(S)CC1 + [H][H] ⇌ C=CC1CCN(S)CC1 | hydrogenation of the C#C bond to C=C | -169.5 | -133.3 |
| C#CC1CCN(S)CC1 + C ⇌ C#C + CC1CCN(S)CC1 | exchange of groups with methane | 45.5 | 44.4 |